## Electron affinities of radicals (computed, isolated molecules, 298.15 K, machine-learned potential, ±0.6 kcal/mol)

| radical | anion | electron affinity (kcal/mol) |
| --- | --- | --- |
| CC(C)c1cccc(C#N)c1C[NH] | CC(C)c1cccc(C#N)c1C[NH-] | 34.2 |